# Reaction thermochemistry (computed, gas phase, 298.15 K, machine-learned potential, ±3 kJ/mol)

reaction	type	ΔH (kJ/mol)
NC(=O)C=CC(=O)OCC(=O)O + Br (hydrogen bromide) → NC(=O)CC(Br)C(=O)OCC(=O)O	addition of hydrogen bromide to the C=C bond	-60
NC(=O)C=CC(=O)OCC(=O)O + [H][H] (hydrogen) → NC(=O)CCC(=O)OCC(=O)O	hydrogenation of the C=C bond	-129
CC(=O)Nc1csc(C)n1 + ClCl (chlorine) → CC(=O)Nc1nc(C)sc1Cl + Cl (hydrogen chloride)	chlorination of the aromatic ring	-84
CC(=O)Nc1csc(C)n1 + ClCl (chlorine) → Cc1nc(NC(=O)CCl)cs1 + Cl (hydrogen chloride)	chlorination of a saturated carbon	-111
CP(C)(=O)C=CC#N + [H][H] (hydrogen) → CP(C)(=O)CCC#N	hydrogenation of the C=C bond	-127
CP(C)(=O)C=CC#N + BrBr (bromine) → CP(C)(=O)C(Br)C(Br)C#N	addition of bromine to the C=C bond	-81
CC(CC1CC1)C(F)(F)F + [H][H] (hydrogen) → CC(C)CC(C)C(F)(F)F	opening of the three-membered ring with hydrogen	-156
CC(CC1CC1)C(F)(F)F + ClCl (chlorine) → FC(F)(F)C(CCl)CC1CC1 + Cl (hydrogen chloride)	chlorination of a saturated carbon	-109